## Computed conformers (gas phase, atoms numbered as in the SMILES, hydrogens last, machine-learned potential, ±0.4 kJ/mol)

### C(=C/[C@@H]1CCNCC[C@H]2c3ncncc3[C@@H]12)/c1ccccc1

conformer	shape	ΔE (kJ/mol)
1	C1-C2-C3-C4 -115°; C2-C1-C17-C18 -47°	0.00
2	C1-C2-C3-C4 -124°; C2-C1-C17-C18 52°	0.22
3	C1-C2-C3-C4 -123°; C2-C1-C17-C18 52°	7.32
4	C1-C2-C3-C4 -122°; C2-C1-C17-C18 -126°	7.44

### C(=C\[C@@H]1CCNCC[C@@H]2c3ncncc3[C@H]12)/c1ccccc1

conformer	shape	ΔE (kJ/mol)
1	C1-C2-C3-C4 -22°; C2-C1-C17-C18 159°	0.00
2	C1-C2-C3-C4 -126°; C2-C1-C17-C18 11°	0.43
3	C1-C2-C3-C4 17°; C2-C1-C17-C18 -171°	1.41
4	C1-C2-C3-C4 -143°; C2-C1-C17-C18 -25°	2.87
5	C1-C2-C3-C4 -130°; C2-C1-C17-C18 16°	2.91

### C(=C/[C@@H]1CCNCCS1)/[C@@H]1CC[C@@H]2CCSC[C@H]2C1

conformer	shape	ΔE (kJ/mol)
1	C1-C2-C3-C4 -127°; C2-C1-C10-C11 -76°; C1 on C10 axial; C14 on C13 equatorial; C17 on C18 equatorial; C12 on C13 equatorial; C19 on C18 equatorial	0.00
2	C1-C2-C3-C4 -131°; C2-C1-C10-C11 -150°; C1 on C10 axial; C14 on C13 equatorial; C17 on C18 equatorial; C12 on C13 equatorial; C19 on C18 equatorial	14.41
3	C1-C2-C3-C4 62°; C2-C1-C10-C11 -113°; C1 on C10 axial; C14 on C13 equatorial; C17 on C18 equatorial; C12 on C13 equatorial; C19 on C18 equatorial	25.69
4	C1-C2-C3-C4 33°; C2-C1-C10-C11 -167°; C1 on C10 axial; C14 on C13 equatorial; C17 on C18 equatorial; C12 on C13 equatorial; C19 on C18 equatorial	26.78
5	C1-C2-C3-C4 -127°; C2-C1-C10-C11 -77°	29.81

### C(=C/[C@@H]1CCNCCS1)/[C@@H]1CC[C@H]2CCSC[C@@H]2C1

conformer	shape	ΔE (kJ/mol)
1	C1-C2-C3-C4 -145°; C2-C1-C10-C11 -122°; C1 on C10 equatorial; C14 on C13 equatorial; C17 on C18 equatorial; C12 on C13 equatorial; C19 on C18 equatorial	0.00
2	C1-C2-C3-C4 -151°; C2-C1-C10-C11 16°; C1 on C10 equatorial; C14 on C13 equatorial; C17 on C18 equatorial; C12 on C13 equatorial; C19 on C18 equatorial	8.75
3	C1-C2-C3-C4 88°; C2-C1-C10-C11 -126°; C1 on C10 equatorial; C14 on C13 equatorial; C17 on C18 equatorial; C12 on C13 equatorial; C19 on C18 equatorial	12.92
4	C1-C2-C3-C4 -140°; C2-C1-C10-C11 126°; C1 on C10 equatorial; C14 on C13 equatorial; C17 on C18 equatorial; C12 on C13 equatorial; C19 on C18 equatorial	15.70
5	C1-C2-C3-C4 -143°; C2-C1-C10-C11 -124°	24.57

### C(=C/[C@@H]1CCNCNC1)/c1ccccn1

conformer	shape	ΔE (kJ/mol)
1	C1-C2-C3-C4 -147°; C2-C1-C10-C11 166°	0.00
2	C1-C2-C3-C4 -109°; C2-C1-C10-C11 38°	7.30
3	C1-C2-C3-C4 -143°; C2-C1-C10-C11 165°	8.17
4	C1-C2-C3-C4 64°; C2-C1-C10-C11 -175°	11.24

### C(=C/C1CCOCC1)/CS[C@@H]1SCCc2cnccc21

conformer	shape	ΔE (kJ/mol)
1	C1-C2-C3-C4 -97°; C2-C1-C9-S10 -140°; C1-C9-S10-C11 64°; C9-S10-C11-S12 -175°; C2 on C3 equatorial	0.00
2	C1-C2-C3-C4 -144°; C2-C1-C9-S10 119°; C1-C9-S10-C11 -82°; C9-S10-C11-S12 78°; C2 on C3 equatorial	5.43
3	C1-C2-C3-C4 -124°; C2-C1-C9-S10 113°; C1-C9-S10-C11 -68°; C9-S10-C11-S12 -63°; C2 on C3 axial	6.29
4	C1-C2-C3-C4 28°; C2-C1-C9-S10 80°; C1-C9-S10-C11 -171°; C9-S10-C11-S12 -173°; C2 on C3 equatorial	9.01
5	C1-C2-C3-C4 -143°; C2-C1-C9-S10 92°; C1-C9-S10-C11 171°; C9-S10-C11-S12 -64°; C2 on C3 axial	9.87